**Isomers of C6H8O4, computed (isolated molecules, 298.15 K, machine-learned potential, ±0.2 kcal/mol)**

isomer	ΔH relative to the lowest isomer listed (kcal/mol)
O=C(O)[C@H]1CC[C@H](O)C1=O	0.0
O=C(O)[C@H]1CC[C@@H](O)C1=O	0.2